**Computed bonds broken and formed (gas phase, 298.15 K, bond dissociation enthalpies in kcal/mol, ±0.5 kcal/mol)**

OCCCCCC(F)F + hydrogen fluoride, F -> FCCC(F)F + 1-propanol, CCCO; broken C-C in OCCCCCC(F)F 89.3, F-H in hydrogen fluoride, F 136.3; formed C-F in FCCC(F)F 112.7, C-H in 1-propanol, CCCO 101.5; ΔH 225.6 - 214.2 = 11.4 kcal/mol